Deprotonation enthalpies of CC(C)CC(O)CCc1ccccc1, computed (gas phase, 298.15 K, machine-learned potential, ±2 kJ/mol):

| ion formed | atom | deprotonation enthalpy (kJ/mol) |
| --- | --- | --- |
| CC(C)CC([O-])CCc1ccccc1 | O | 1540.9 |